Conformers, computed (gas phase, atoms numbered as in the SMILES, hydrogens last, ±0.4 kJ/mol)

Cc1ccc([C@@H](N)C(=O)NCCO)cc1

{"conformer": "1", "shape": "C4-C5-C6-N7 153°; C5-C6-N7-H22 -46°; C5-C6-C8-O9 79°; C6-C8-N10-C11 180°; C8-N10-C11-C12 -63°; hydrogen bond O13-H···O9 1.86 Å", "delta_e_kj_per_mol": 0.00}
{"conformer": "2", "shape": "C4-C5-C6-N7 99°; C5-C6-N7-H22 -80°; C5-C6-C8-O9 45°; C6-C8-N10-C11 179°; C8-N10-C11-C12 65°; hydrogen bond N10-H···N7 2.11 Å; hydrogen bond O13-H···O9 1.85 Å", "delta_e_kj_per_mol": 5.97}
{"conformer": "3", "shape": "C4-C5-C6-N7 -31°; C5-C6-N7-H22 -164°; C5-C6-C8-O9 80°; C6-C8-N10-C11 171°; C8-N10-C11-C12 85°", "delta_e_kj_per_mol": 8.37}
{"conformer": "4", "shape": "C4-C5-C6-N7 106°; C5-C6-N7-H22 167°; C5-C6-C8-O9 -115°; C6-C8-N10-C11 -164°; C8-N10-C11-C12 74°", "delta_e_kj_per_mol": 9.61}
{"conformer": "5", "shape": "C4-C5-C6-N7 -25°; C5-C6-N7-H22 -167°; C5-C6-C8-O9 82°; C6-C8-N10-C11 -177°; C8-N10-C11-C12 89°", "delta_e_kj_per_mol": 10.33}

CCC[C@@](C/C=N/O)(n1cnnc1C(N)=O)[Si](C)(C)CB(O)O

{"conformer": "1", "shape": "C1-C2-C3-C4 -65°; C2-C3-C4-C5 -48°; C3-C4-C5-C6 -57°; C4-C5-C6-N7 -105°; C6-N7-O8-H34 3°; hydrogen bond O22-H···O8 2.09 Å", "delta_e_kj_per_mol": 0.00}
{"conformer": "2", "shape": "C1-C2-C3-C4 -168°; C2-C3-C4-C5 -54°; C3-C4-C5-C6 -59°; C4-C5-C6-N7 109°; C6-N7-O8-H34 -2°", "delta_e_kj_per_mol": 3.46}
{"conformer": "3", "shape": "C1-C2-C3-C4 179°; C2-C3-C4-C5 53°; C3-C4-C5-C6 55°; C4-C5-C6-N7 125°; C6-N7-O8-H34 1°", "delta_e_kj_per_mol": 6.23}
{"conformer": "4", "shape": "C1-C2-C3-C4 -171°; C2-C3-C4-C5 -54°; C3-C4-C5-C6 -60°; C4-C5-C6-N7 109°; C6-N7-O8-H34 -2°", "delta_e_kj_per_mol": 7.82}
{"conformer": "5", "shape": "C1-C2-C3-C4 173°; C2-C3-C4-C5 178°; C3-C4-C5-C6 68°; C4-C5-C6-N7 101°; C6-N7-O8-H34 173°", "delta_e_kj_per_mol": 11.07}

C=CCOCOCCC

{"conformer": "1", "shape": "C1-C2-C3-O4 0°; C2-C3-O4-C5 -178°; C3-O4-C5-O6 -67°; O4-C5-O6-C7 -68°; C5-O6-C7-C8 -179°", "delta_e_kj_per_mol": 0.00}
{"conformer": "2", "shape": "C1-C2-C3-O4 121°; C2-C3-O4-C5 -72°; C3-O4-C5-O6 -67°; O4-C5-O6-C7 -68°; C5-O6-C7-C8 -179°", "delta_e_kj_per_mol": 0.29}
{"conformer": "3", "shape": "C1-C2-C3-O4 -127°; C2-C3-O4-C5 -177°; C3-O4-C5-O6 66°; O4-C5-O6-C7 65°; C5-O6-C7-C8 172°", "delta_e_kj_per_mol": 1.76}
{"conformer": "4", "shape": "C1-C2-C3-O4 126°; C2-C3-O4-C5 176°; C3-O4-C5-O6 -67°; O4-C5-O6-C7 -67°; C5-O6-C7-C8 -179°", "delta_e_kj_per_mol": 2.40}
{"conformer": "5", "shape": "C1-C2-C3-O4 126°; C2-C3-O4-C5 -101°; C3-O4-C5-O6 66°; O4-C5-O6-C7 67°; C5-O6-C7-C8 171°", "delta_e_kj_per_mol": 4.80}

CCn1nnc(SCNC(C)=O)n1

{"conformer": "1", "shape": "C1-C2-N3-N4 107°; N5-C6-S7-C8 8°; C6-S7-C8-N9 -68°; S7-C8-N9-C10 -87°; C8-N9-C10-C11 172°", "delta_e_kj_per_mol": 0.00}
{"conformer": "2", "shape": "C1-C2-N3-N4 112°; N5-C6-S7-C8 -10°; C6-S7-C8-N9 69°; S7-C8-N9-C10 89°; C8-N9-C10-C11 -175°", "delta_e_kj_per_mol": 0.04}
{"conformer": "3", "shape": "C1-C2-N3-N4 -107°; N5-C6-S7-C8 9°; C6-S7-C8-N9 -69°; S7-C8-N9-C10 -87°; C8-N9-C10-C11 175°", "delta_e_kj_per_mol": 0.17}
{"conformer": "4", "shape": "C1-C2-N3-N4 105°; N5-C6-S7-C8 -11°; C6-S7-C8-N9 68°; S7-C8-N9-C10 90°; C8-N9-C10-C11 -177°", "delta_e_kj_per_mol": 0.33}
{"conformer": "5", "shape": "C1-C2-N3-N4 107°; N5-C6-S7-C8 -173°; C6-S7-C8-N9 -70°; S7-C8-N9-C10 -86°; C8-N9-C10-C11 169°", "delta_e_kj_per_mol": 7.51}

CS[C@@H]1CC[C@@]2(Cl)CCSC[C@]23CCCC[C@H]13

{"conformer": "1", "shape": "C1-S2-C3-C4 -65°", "delta_e_kj_per_mol": 0.00}
{"conformer": "2", "shape": "C1-S2-C3-C4 -71°", "delta_e_kj_per_mol": 1.07}
{"conformer": "3", "shape": "C1-S2-C3-C4 -139°", "delta_e_kj_per_mol": 3.50}
{"conformer": "4", "shape": "C1-S2-C3-C4 -77°", "delta_e_kj_per_mol": 4.50}
{"conformer": "5", "shape": "C1-S2-C3-C4 -178°", "delta_e_kj_per_mol": 5.20}

CS[C@@H]1CC[C@]2(Cl)CCSC[C@@]23CCCC[C@H]13

{"conformer": "1", "shape": "C1-S2-C3-C4 -78°; S2 on C3 axial; Cl7 on C6 axial; C8 on C6 equatorial; C11 on C12 axial; C13 on C12 equatorial; C16 on C17 equatorial; C5 on C6 axial; Cl7 on C6 equatorial; C13 on C12 axial; C17 on C12 equatorial; C11 on C12 axial; C6 on C12 equatorial; C3 on C17 equatorial", "delta_e_kj_per_mol": 0.00}
{"conformer": "2", "shape": "C1-S2-C3-C4 -128°; S2 on C3 axial; Cl7 on C6 axial; C8 on C6 equatorial; C11 on C12 axial; C13 on C12 equatorial; C16 on C17 equatorial; C5 on C6 axial; Cl7 on C6 equatorial; C13 on C12 axial; C17 on C12 equatorial; C11 on C12 axial; C6 on C12 equatorial; C3 on C17 equatorial", "delta_e_kj_per_mol": 6.73}
{"conformer": "3", "shape": "C1-S2-C3-C4 15°; S2 on C3 axial; Cl7 on C6 axial; C8 on C6 equatorial; C11 on C12 axial; C13 on C12 equatorial; C16 on C17 equatorial; C5 on C6 axial; Cl7 on C6 equatorial; C13 on C12 axial; C17 on C12 equatorial; C11 on C12 axial; C6 on C12 equatorial; C3 on C17 equatorial", "delta_e_kj_per_mol": 19.35}
{"conformer": "4", "shape": "C1-S2-C3-C4 -74°", "delta_e_kj_per_mol": 26.71}